Calculated conformers (isolated molecules, atoms numbered as in the SMILES, hydrogens last, from a machine-learned potential, ±0.4 kJ/mol)

C=CO[C@@H](/C=C\N(C)C)COC:

conformer  shape                                                                                       energy above the lowest (kJ/mol)
1          C1-C2-O3-C4 -3°; C2-O3-C4-C5 76°; O3-C4-C5-C6 -124°; C5-C6-N7-C8 -29°; O3-C4-C10-O11 170°   0.0
2          C1-C2-O3-C4 0°; C2-O3-C4-C5 158°; O3-C4-C5-C6 -85°; C5-C6-N7-C8 -153°; O3-C4-C10-O11 167°   1.5
3          C1-C2-O3-C4 -3°; C2-O3-C4-C5 77°; O3-C4-C5-C6 -166°; C5-C6-N7-C8 160°; O3-C4-C10-O11 77°    2.1
4          C1-C2-O3-C4 -3°; C2-O3-C4-C5 76°; O3-C4-C5-C6 -120°; C5-C6-N7-C8 -170°; O3-C4-C10-O11 -71°  7.6
5          C1-C2-O3-C4 171°; C2-O3-C4-C5 160°; O3-C4-C5-C6 -60°; C5-C6-N7-C8 6°; O3-C4-C10-O11 172°    9.5

C=CO[C@@H](/C=C\N(C)C)c1ccc(F)cc1:

conformer  shape                                                                                      energy above the lowest (kJ/mol)
1          C1-C2-O3-C4 3°; C2-O3-C4-C5 163°; O3-C4-C5-C6 -102°; C5-C6-N7-C8 63°; O3-C4-C10-C11 155°   0.0
2          C1-C2-O3-C4 2°; C2-O3-C4-C5 164°; O3-C4-C5-C6 -99°; C5-C6-N7-C8 39°; O3-C4-C10-C11 -30°    1.7
3          C1-C2-O3-C4 3°; C2-O3-C4-C5 165°; O3-C4-C5-C6 -81°; C5-C6-N7-C8 10°; O3-C4-C10-C11 -34°    2.8
4          C1-C2-O3-C4 -2°; C2-O3-C4-C5 77°; O3-C4-C5-C6 -122°; C5-C6-N7-C8 175°; O3-C4-C10-C11 122°  5.9

C=CO[C@@H](/C=C\N)C(C)C:

conformer  shape                                                                                     energy above the lowest (kJ/mol)
1          C1-C2-O3-C4 -7°; C2-O3-C4-C5 76°; O3-C4-C5-C6 27°; C5-C6-N7-H17 -18°; O3-C4-C8-C9 64°     0.0
2          C1-C2-O3-C4 -170°; C2-O3-C4-C5 66°; O3-C4-C5-C6 40°; C5-C6-N7-H17 -23°; O3-C4-C8-C9 179°  0.8
3          C1-C2-O3-C4 -4°; C2-O3-C4-C5 76°; O3-C4-C5-C6 25°; C5-C6-N7-H17 154°; O3-C4-C8-C9 -60°    2.1
4          C1-C2-O3-C4 -167°; C2-O3-C4-C5 -60°; O3-C4-C5-C6 -52°; C5-C6-N7-H17 26°; O3-C4-C8-C9 46°  3.8
5          C1-C2-O3-C4 1°; C2-O3-C4-C5 156°; O3-C4-C5-C6 -138°; C5-C6-N7-H17 -28°; O3-C4-C8-C9 -66°  9.3

C=CO[C@@H](/C=C/N)C(F)(F)F:

conformer  shape                                                                                       energy above the lowest (kJ/mol)
1          C1-C2-O3-C4 -2°; C2-O3-C4-C5 80°; O3-C4-C5-C6 -131°; C5-C6-N7-H18 154°; O3-C4-C8-F9 57°     0.0
2          C1-C2-O3-C4 -9°; C2-O3-C4-C5 85°; O3-C4-C5-C6 8°; C5-C6-N7-H18 -154°; O3-C4-C8-F9 -60°      1.9
3          C1-C2-O3-C4 170°; C2-O3-C4-C5 69°; O3-C4-C5-C6 -122°; C5-C6-N7-H18 19°; O3-C4-C8-F9 176°    3.4
4          C1-C2-O3-C4 173°; C2-O3-C4-C5 70°; O3-C4-C5-C6 -123°; C5-C6-N7-H18 -153°; O3-C4-C8-F9 176°  3.9
5          C1-C2-O3-C4 170°; C2-O3-C4-C5 151°; O3-C4-C5-C6 -122°; C5-C6-N7-H18 153°; O3-C4-C8-F9 175°  5.9

C=CO[C@@H](/C=C\N)C(F)(F)F:

conformer  shape                                                                                       energy above the lowest (kJ/mol)
1          C1-C2-O3-C4 -5°; C2-O3-C4-C5 77°; O3-C4-C5-C6 32°; C5-C6-N7-H18 -157°; O3-C4-C8-F9 -62°     0.0
2          C1-C2-O3-C4 -2°; C2-O3-C4-C5 78°; O3-C4-C5-C6 -145°; C5-C6-N7-H18 -168°; O3-C4-C8-F9 -65°   0.7
3          C1-C2-O3-C4 -3°; C2-O3-C4-C5 78°; O3-C4-C5-C6 -135°; C5-C6-N7-H18 152°; O3-C4-C8-F9 176°    5.0
4          C1-C2-O3-C4 -178°; C2-O3-C4-C5 149°; O3-C4-C5-C6 -52°; C5-C6-N7-H18 30°; O3-C4-C8-F9 -62°   6.8
5          C1-C2-O3-C4 168°; C2-O3-C4-C5 151°; O3-C4-C5-C6 -151°; C5-C6-N7-H18 -36°; O3-C4-C8-F9 177°  9.6

C=CO[C@@H](/C=C/N)C1CCC1:

conformer  shape                                                                                      energy above the lowest (kJ/mol)
1          C1-C2-O3-C4 -7°; C2-O3-C4-C5 81°; O3-C4-C5-C6 11°; C5-C6-N7-H18 18°; O3-C4-C8-C9 -52°      0.0
2          C1-C2-O3-C4 -8°; C2-O3-C4-C5 81°; O3-C4-C5-C6 7°; C5-C6-N7-H18 -151°; O3-C4-C8-C9 172°     0.9
3          C1-C2-O3-C4 -173°; C2-O3-C4-C5 75°; O3-C4-C5-C6 14°; C5-C6-N7-H18 148°; O3-C4-C8-C9 52°    2.0
4          C1-C2-O3-C4 -1°; C2-O3-C4-C5 78°; O3-C4-C5-C6 116°; C5-C6-N7-H18 -148°; O3-C4-C8-C9 166°   3.1
5          C1-C2-O3-C4 176°; C2-O3-C4-C5 67°; O3-C4-C5-C6 -123°; C5-C6-N7-H18 -18°; O3-C4-C8-C9 -73°  3.1